Calculated bond strengths (isolated molecules, 298.15 K, some bonds left out, ±3 kJ/mol):

COC(=O)C1NC(C)(C(=O)Nc2ncon2)SCCC1C

bond	radicals formed	bond dissociation enthalpy (kJ/mol)
C-H	COC(=O)C1NC(C)(C(=O)Nc2n[c]on2)SCCC1C + [H] (hydrogen atom)	502.0
C-N	COC(=O)C1NC(C)(C([NH])=O)SCCC1C + [c]1ncon1	495.8
N-H	COC(=O)C1NC(C)(C(=O)[N]c2ncon2)SCCC1C + [H] (hydrogen atom)	435.6
C-H	[CH2]C1CCSC(C)(C(=O)Nc2ncon2)NC1C(=O)OC + [H] (hydrogen atom)	431.4
C-H	[CH2]C1(C(=O)Nc2ncon2)NC(C(=O)OC)C(C)CCS1 + [H] (hydrogen atom)	427.6
C-O	C[O] (methoxy radical) + CC1CCSC(C)(C(=O)Nc2ncon2)NC1[C]=O	427.3
C-H	[CH2]OC(=O)C1NC(C)(C(=O)Nc2ncon2)SCCC1C + [H] (hydrogen atom)	425.6
C-H	COC(=O)C1NC(C)(C(=O)Nc2ncon2)SCC[C]1C + [H] (hydrogen atom)	417.6
C-H	COC(=O)C1NC(C)(C(=O)Nc2ncon2)SC[CH]C1C + [H] (hydrogen atom)	414.1
N-H	COC(=O)C1[N]C(C)(C(=O)Nc2ncon2)SCCC1C + [H] (hydrogen atom)	407.3
C-H	COC(=O)C1NC(C)(C(=O)Nc2ncon2)S[CH]CC1C + [H] (hydrogen atom)	402.5
C-C	COC(=O)C1[CH]CCSC(C)(C(=O)Nc2ncon2)N1 + [CH3] (methyl radical)	381.8
C-C	CO[C]=O + CC1[CH]NC(C)(C(=O)Nc2ncon2)SCC1	377.3
C-H	COC(=O)[C]1NC(C)(C(=O)Nc2ncon2)SCCC1C + [H] (hydrogen atom)	364.5
C-N	COC(=O)C1NC(C)([C]=O)SCCC1C + [NH]c1ncon1	362.7
C-C	COC(=O)C1N[C](C)SCCC1C + O=[C]Nc1ncon1	319.6
C-C	COC(=O)C1N[C](C(=O)Nc2ncon2)SCCC1C + [CH3] (methyl radical)	280.2

COC(=O)C1NCCC1CNc1nc(SC)oc1O

bond	radicals formed	bond dissociation enthalpy (kJ/mol)
C-N	COC(=O)C1NCCC1C[NH] + CSc1n[c]c(O)o1	455.5
C-O	COC(=O)C1NCCC1CNc1[c]oc(SC)n1 + [OH] (hydroxyl radical)	447.0
C-O	C[O] (methoxy radical) + CSc1nc(NCC2CCNC2[C]=O)c(O)o1	426.8
C-H	COC(=O)C1NC[CH]C1CNc1nc(SC)oc1O + [H] (hydrogen atom)	415.6
C-H	COC(=O)C1NCC[C]1CNc1nc(SC)oc1O + [H] (hydrogen atom)	406.7
N-H	COC(=O)C1[N]CCC1CNc1nc(SC)oc1O + [H] (hydrogen atom)	400.8
C-H	[CH2]Sc1nc(NCC2CCNC2C(=O)OC)c(O)o1 + [H] (hydrogen atom)	400.4
C-H	COC(=O)C1NCCC1[CH]Nc1nc(SC)oc1O + [H] (hydrogen atom)	394.3
C-H	COC(=O)C1N[CH]CC1CNc1nc(SC)oc1O + [H] (hydrogen atom)	387.0
C-C	CO[C]=O + CSc1nc(NCC2[CH]NCC2)c(O)o1	369.3
C-C	COC(=O)C1[CH]CCN1 + [CH2]Nc1nc(SC)oc1O	344.4
N-H	COC(=O)C1NCCC1C[N]c1nc(SC)oc1O + [H] (hydrogen atom)	337.9
C-H	COC(=O)[C]1NCCC1CNc1nc(SC)oc1O + [H] (hydrogen atom)	331.9
C-N	[CH2]C1CCNC1C(=O)OC + CSc1nc([NH])c(O)o1	270.0
C-S	COC(=O)C1NCCC1CNc1nc([S])oc1O + [CH3] (methyl radical)	238.5
O-H	COC(=O)C1NCCC1CNc1nc(SC)oc1[O] + [H] (hydrogen atom)	221.2